## Computed geometry (gas phase, Å, at the energy minimum)

27
C10H14N2O
H -0.5378 -1.6323 1.5810
H -0.1832 -2.5934 -2.4831
C 1.3326 0.1081 0.9260
C 2.4340 2.0392 -0.4137
C 0.2448 -0.9591 -1.2420
H -0.4230 -1.0161 -3.2327
C 0.1444 0.6962 1.7950
H -2.4018 -0.6238 -1.7745
C 2.8624 2.4290 -1.4711
H -2.0825 -1.9805 -0.0052
H -2.5754 -2.0664 -2.7746
H -1.4018 0.4667 0.5511
C 0.4969 2.0980 1.2809
H 2.6120 1.7121 1.6421
C 0.8306 -0.4580 -0.3113
H 1.9987 -0.5904 1.4294
H -0.1072 2.3456 0.4086
C -0.5419 -1.5793 -2.3048
C 1.8847 1.5707 0.8434
H 0.4722 2.9234 1.9860
H 0.3595 0.5685 2.8561
O -2.2814 -2.4623 -0.8231
N -1.2044 0.2781 1.5264
N -1.4125 -1.1270 1.7004
C -2.0274 -1.6398 -1.9353
H 3.2441 2.7700 -2.4009
H -1.7364 -1.2772 2.6461

Structure: C#C[C@H]1C[C@@H](NN)[C@H]1C#CCCO

55
C17H32N2O2SSi
H -2.7371 1.7080 -2.8306
H 2.7699 0.3977 3.0761
H -1.8775 -3.0895 3.7386
C -1.2121 -3.0973 2.8775
H -1.3314 -0.8440 2.8143
H 1.2978 2.2915 -1.4394
H 2.8456 -3.2001 3.5669
C 1.8307 -0.0215 3.4330
H -2.7064 2.1421 -0.4203
C 1.4079 3.4966 -4.1481
H -1.7040 0.3015 -2.6317
H 0.8314 -1.4069 1.1413
H -1.7493 4.1550 -4.6996
C -1.4677 3.1855 -5.1142
H -3.2816 0.5069 -0.7236
H -0.9442 3.1792 -1.9592
C 0.2301 -3.4916 3.2975
H 0.2203 -1.7119 4.5393
H 1.1976 4.4673 -3.6957
H -0.5443 0.0646 -4.8659
H 2.2445 3.0501 -3.6094
H -1.6628 -3.6357 2.0510
C -0.6851 -1.6844 2.5608
S -1.0879 -1.1258 -0.0348
H -2.3612 2.5603 -5.1402
H 0.7716 0.6602 -1.8277
C 0.5554 -5.1207 5.3711
H 0.6842 0.8351 -5.8678
C 0.3241 0.7243 -4.8435
H 1.7336 3.6730 -5.1747
C -0.6770 2.1781 -2.3302
H 0.7758 0.9732 0.6038
C -2.4087 1.1558 -0.7880
O -2.3703 -1.7283 0.1622
C 0.4363 1.6205 -1.4346
H 1.7469 0.1740 4.5118
N 1.7864 -1.4453 3.1330
H -1.1480 3.3462 -6.1451
H -1.6844 0.7192 1.1856
H -0.2039 2.4182 0.4543
N -0.1626 -1.5897 1.2106
H 0.7835 -3.8376 2.4246
C 0.5024 -1.9821 3.5110
H 2.8202 -2.0321 4.8993
C 2.8742 -2.1400 3.8070
H 1.0109 0.4893 2.9282
C -0.0190 1.4344 0.0127
H 3.8229 -1.7314 3.4642
C -1.9258 1.2926 -2.2295
O -0.3269 -1.3766 -1.2192
H 1.1030 0.2214 -4.2690
C 0.4170 -4.3933 4.4187
Si -0.1017 2.3907 -4.1128
C -1.3197 0.6422 0.1574
H 0.6763 -5.7692 6.2028

Structure: C#C[C@H]1C[C@H](NS(=O)(=O)[C@@H]2CC[C@H]([Si](C)(C)C)CC2)[C@@H]1N(C)C

55
C17H32N2O2SSi
C 0.0901 -1.7078 -2.7119
S -1.2739 0.0443 -0.1743
C -0.0780 -0.1928 -2.6257
H -4.6860 2.9582 2.3217
C -0.2010 4.0374 2.2851
C -2.9454 4.3752 3.6612
H -0.4390 0.3478 1.8701
H 0.9264 -2.1691 -0.0794
C 0.5065 -4.8974 -1.1405
H 0.7541 -4.6930 -0.0981
H -3.5348 1.9544 1.4331
H -0.7103 -2.1937 -2.1488
H 1.6398 5.2199 5.2918
Si 1.6810 -4.0302 -2.3074
H 0.1689 1.4462 -1.2556
H -3.9372 4.8195 3.6035
H 3.6892 -4.1622 -0.8443
H 0.5501 -5.9783 -1.2862
N -2.7050 3.5817 2.4670
H 0.2895 -4.4205 -4.3320
C 0.1529 0.3534 -1.2143
H 4.1546 -3.9858 -2.5368
C 3.4450 -4.4683 -1.8625
H -0.0236 -2.0100 -3.7545
H 1.9479 -4.0172 -4.7781
H 1.1490 2.3452 2.0020
H 3.6047 -5.5457 -1.9291
C 1.1137 4.8891 4.4312
H -1.1767 2.4175 3.3778
C -3.6918 2.5166 2.3512
C -0.8940 2.3025 1.2260
H -0.5573 4.8672 1.6746
O -2.3832 0.6757 -0.8180
H 1.5554 0.1645 0.4267
H -1.0605 0.1173 -2.9812
H 0.6668 0.2824 -3.2706
H -3.6467 1.8173 3.1998
H -2.2099 5.1747 3.7325
C 0.4876 2.9673 1.3992
H -1.4284 2.6924 0.3602
H 2.2310 -1.7012 -2.7964
C 1.4627 -0.1570 -0.6134
N -1.0053 0.8620 1.2117
H 1.5591 -5.6326 -4.1903
O -1.3243 -1.3351 0.1998
H 1.0152 3.3097 0.5125
C 1.3360 -4.5718 -4.0644
C 1.4518 -2.1637 -2.1719
C -1.3742 3.0403 2.4865
C 0.5146 4.5208 3.4510
H -2.8862 3.7707 4.5793
C 1.6438 -1.6697 -0.7322
H -0.5250 -4.5808 -1.3018
H 2.6426 -1.9272 -0.3732
H 2.2678 0.3399 -1.1626

Structure: C#C[C@H]1C[C@@H](NS(=O)(=O)[C@@H]2CC[C@H]([Si](C)(C)C)CC2)[C@@H]1N(C)C

25
C9H14O2
C 1.3582 0.7857 -0.5167
H 1.2690 -0.3934 2.1379
H -0.4301 0.2787 3.8059
H -1.9021 -0.6004 -0.8473
H 2.3077 0.3460 -0.2008
C 0.5255 0.3671 1.8840
O -1.3070 -1.0965 2.6336
C -0.7074 0.1785 2.7575
C 0.2237 0.3153 0.3939
C 0.5677 -1.2307 -1.4955
H 0.9620 1.3401 2.1293
H -1.9456 2.0096 -3.3399
H -0.6386 0.9624 0.1976
C -0.1538 0.9214 -2.4727
C -0.1520 -1.0862 -0.1437
H 1.8087 0.2108 -2.5891
C -1.1165 1.4940 -2.9223
H -1.6963 -1.1662 1.7537
H 1.4685 1.8685 -0.5286
O -1.5668 -1.2605 -0.2330
H -1.4322 0.9696 2.5323
H 0.1677 -1.8625 0.5477
H -0.0603 -1.7248 -2.2332
C 0.9773 0.1988 -1.8852
H 1.4726 -1.8251 -1.3655

Structure: C#C[C@H]1C[C@H](CCO)[C@@H](O)C1

25
C9H14O2
C 0.3663 -0.4940 -0.1226
H -1.5661 1.8121 1.0499
H 3.1599 -0.7934 -2.1972
H 0.9434 -1.5908 -1.8722
H -0.7161 1.0696 2.3998
H -1.3095 -1.8684 -0.4951
C 0.3446 0.9019 0.5249
O 1.4431 1.1650 1.3724
H -1.4362 -1.0928 1.8119
H -5.4136 0.0181 1.0066
C -0.9552 0.9612 1.3446
H 0.7900 -1.1758 0.6240
C -1.1146 -0.8176 -0.2842
C 1.1585 -0.6199 -1.4160
H -1.5440 -0.2255 -1.0973
C -3.1593 -0.2212 1.0456
H 2.2253 1.1750 0.8060
C 2.6655 -0.5177 -1.2635
C -4.3583 -0.0919 1.0205
H 0.8153 0.1371 -2.1303
O 3.1085 0.7769 -0.8513
H 3.0131 -1.1981 -0.4877
C -1.7076 -0.3561 1.0526
H 0.3068 1.6523 -0.2751
H 2.9404 1.3940 -1.5662

Structure: C#C[C@H]1C[C@@H](CCO)[C@H](O)C1

33
C11H16N4O2
H -0.8793 -1.8181 -1.9072
O -1.7643 -0.6574 -0.5330
C -0.7358 0.2100 -2.5714
C 1.0604 0.5176 -0.2542
C -2.1330 2.7207 -0.4880
H 0.1449 -3.0730 1.9134
H -0.2077 2.2521 -2.9659
H 1.8147 1.2290 -2.1134
H -1.7376 0.2484 -2.9994
N -1.0109 -0.5526 3.0759
C 0.6793 -0.8665 -0.7899
C 0.0169 -1.0408 2.3905
H 1.3394 2.5064 -0.9966
N 1.1814 -0.4396 2.7450
C -0.6988 -0.8366 -1.4622
C -0.0914 -2.1409 1.3942
C -1.3111 2.2246 -1.2196
H -2.8603 3.1691 0.1427
H -1.1261 -2.1944 1.0716
H 1.4004 -1.0652 -1.5930
O 2.3662 0.5283 0.2903
H -0.0457 -0.0973 -3.3598
H -0.9028 0.9238 4.4970
N 0.8891 0.4461 3.6652
C 1.0562 1.5300 -1.3868
H 1.8881 -1.9971 0.5642
H 0.3354 0.8378 0.5037
H -1.8924 0.2839 -0.3796
C -0.3037 1.6058 -2.0912
N -0.4085 0.3479 3.8374
H 2.3109 0.1743 1.1879
H 0.7655 -2.9526 -0.3675
C 0.8605 -2.0235 0.1994

Structure: C#C[C@@H]1C[C@H](O)[C@H](CCc2nn[nH]n2)[C@@H](O)C1